# Reaction thermochemistry, computed (isolated molecules, 298.15 K, from a machine-learned potential, ±3 kJ/mol)

reaction	type	ΔH (kJ/mol)	Gibbs energy of reaction (kJ/mol)
CCCSSCC(F)F + methane, C → CCCSSCC + FCF	exchange of groups with methane	30	24
CCCSSCC(F)F + methane, C → CC(F)F + CCCSSC	exchange of groups with methane	4	-7